Enthalpies of homolysis, calculated (isolated molecules, 298.15 K, ±0.5 kcal/mol):

**CC(=O)NCCN=[N+]=[N-]**

bond	radicals formed	enthalpy of homolysis (kcal/mol)
C-C	[CH3] + [N-]=[N+]=NCCN[C]=O	89.4
C-N	C[C]=O + [N-]=[N+]=NCC[NH]	97.4
C-N	CC([NH])=O + [CH2]CN=[N+]=[N-]	97.9
C-C	[CH2]NC(C)=O + [CH2]N=[N+]=[N-]	76.6
C-N	[CH2]CNC(C)=O + [N]=[N+]=[N-]	74.2
C-H	[CH2]C(=O)NCCN=[N+]=[N-] + [H]	98.6
N-H	CC(=O)[N]CCN=[N+]=[N-] + [H]	108.9
C-H	CC(=O)N[CH]CN=[N+]=[N-] + [H]	95.5
C-H	CC(=O)NC[CH]N=[N+]=[N-] + [H]	92.6

**N#CCC(=O)Cc1ccc(C(F)(F)F)cc1**

bond	radicals formed	enthalpy of homolysis (kcal/mol)
C-C	[C]#N + [CH2]C(=O)Cc1ccc(C(F)(F)F)cc1	113.2
C-C	[CH2]C#N + O=[C]Cc1ccc(C(F)(F)F)cc1	75.9
C-C	N#CC[C]=O + [CH2]c1ccc(C(F)(F)F)cc1	74.3
C-C	[CH2]C(=O)CC#N + FC(F)(F)c1cc[c]cc1	97.1
C-C	N#CCC(=O)Cc1cc[c]cc1 + F[C](F)F	110.3
C-F	N#CCC(=O)Cc1ccc([C](F)F)cc1 + [F]	118.8
C-H	N#C[CH]C(=O)Cc1ccc(C(F)(F)F)cc1 + [H]	91.8
C-H	N#CCC(=O)[CH]c1ccc(C(F)(F)F)cc1 + [H]	84.5
C-H	N#CCC(=O)Cc1[c]cc(C(F)(F)F)cc1 + [H]	113.7
C-H	N#CCC(=O)Cc1c[c]c(C(F)(F)F)cc1 + [H]	114.3

**CSc1ccc(CO)o1**

bond	radicals formed	enthalpy of homolysis (kcal/mol)
C-S	[CH3] + OCc1ccc([S])o1	59.5
C-S	C[S] + OCc1cc[c]o1	93.7
C-C	CSc1cc[c]o1 + [CH2]O	107.2
C-O	[CH2]c1ccc(SC)o1 + [OH]	76.8
C-H	[CH2]Sc1ccc(CO)o1 + [H]	95.6
C-H	CSc1[c]cc(CO)o1 + [H]	120.1
C-H	CSc1c[c]c(CO)o1 + [H]	119.7
C-H	CSc1ccc([CH]O)o1 + [H]	80.1
O-H	CSc1ccc(C[O])o1 + [H]	106.4

**NC=CCCN**

bond	radicals formed	enthalpy of homolysis (kcal/mol)
C-N	[NH2] + [CH]=CCCN	103.4
C-C	[CH]=CN + [CH2]CN	104.1
C-C	[CH2]C=CN + [CH2]N	66.8
C-N	[CH2]CC=CN + [NH2]	88.5
N-H	[NH]C=CCCN + [H]	88.5
C-H	N[C]=CCCN + [H]	106.9
C-H	NC=[C]CCN + [H]	111.5
C-H	NC=C[CH]CN + [H]	83.0
C-H	N[CH]CC=CN + [H]	93.0
N-H	[NH]CCC=CN + [H]	99.8

**Fc1ccc(CCCCl)cc1**

bond	radicals formed	enthalpy of homolysis (kcal/mol)
C-F	[F] + ClCCCc1cc[c]cc1	126.6
C-C	Fc1cc[c]cc1 + [CH2]CCCl	104.7
C-C	[CH2]c1ccc(F)cc1 + [CH2]CCl	78.2
C-C	[CH2]Cc1ccc(F)cc1 + [CH2]Cl	90.0
C-Cl	[CH2]CCc1ccc(F)cc1 + [Cl]	86.0
C-H	Fc1[c]cc(CCCCl)cc1 + [H]	115.0
C-H	Fc1c[c]c(CCCCl)cc1 + [H]	113.5
C-H	Fc1ccc([CH]CCCl)cc1 + [H]	89.7
C-H	Fc1ccc(C[CH]CCl)cc1 + [H]	98.6
C-H	Fc1ccc(CC[CH]Cl)cc1 + [H]	98.0

**COC(=O)C1CCC(Cc2cnsc2Cl)C1**

bond	radicals formed	enthalpy of homolysis (kcal/mol)
C-O	[CH3] + [O]C(=O)C1CCC(Cc2cnsc2Cl)C1	87.5
C-O	C[O] + O=[C]C1CCC(Cc2cnsc2Cl)C1	100.4
C-C	CO[C]=O + Clc1sncc1CC1C[CH]CC1	90.6
C-C	COC(=O)C1C[CH]CC1 + [CH2]c1cnsc1Cl	76.3
C-C	[CH2]C1CCC(C(=O)OC)C1 + Clc1[c]cns1	109.9
C-Cl	COC(=O)C1CCC(Cc2[c]snc2)C1 + [Cl]	98.2
C-H	[CH2]OC(=O)C1CCC(Cc2cnsc2Cl)C1 + [H]	99.4
C-H	COC(=O)[C]1CCC(Cc2cnsc2Cl)C1 + [H]	89.0
C-H	COC(=O)C1[CH]CC(Cc2cnsc2Cl)C1 + [H]	97.3
C-H	COC(=O)C1C[CH]C(Cc2cnsc2Cl)C1 + [H]	97.5
C-H	COC(=O)C1CC[C](Cc2cnsc2Cl)C1 + [H]	94.3
C-H	COC(=O)C1CCC([CH]c2cnsc2Cl)C1 + [H]	88.8
C-H	COC(=O)C1CCC(Cc2[c]nsc2Cl)C1 + [H]	110.2
C-H	COC(=O)C1[CH]C(Cc2cnsc2Cl)CC1 + [H]	96.7

**COCC(=O)Nc1cccc(N(C)C)c1**

bond	radicals formed	enthalpy of homolysis (kcal/mol)
C-O	[CH3] + CN(C)c1cccc(NC(=O)C[O])c1	83.5
C-O	C[O] + [CH2]C(=O)Nc1cccc(N(C)C)c1	82.8
C-C	[CH2]OC + CN(C)c1cccc(N[C]=O)c1	85.1
C-N	COC[C]=O + CN(C)c1cccc([NH])c1	87.0
C-N	COCC([NH])=O + CN(C)c1c[c]ccc1	114.5
C-N	COCC(=O)Nc1c[c]ccc1 + C[N]C	95.2
C-N	C[N]c1cccc(NC(=O)COC)c1 + [CH3]	70.5
C-H	[CH2]OCC(=O)Nc1cccc(N(C)C)c1 + [H]	97.2
C-H	CO[CH]C(=O)Nc1cccc(N(C)C)c1 + [H]	89.0
N-H	COCC(=O)[N]c1cccc(N(C)C)c1 + [H]	99.6
C-H	COCC(=O)Nc1[c]ccc(N(C)C)c1 + [H]	114.4
C-H	COCC(=O)Nc1c[c]cc(N(C)C)c1 + [H]	112.4
C-H	COCC(=O)Nc1cc[c]c(N(C)C)c1 + [H]	111.9
C-H	[CH2]N(C)c1cccc(NC(=O)COC)c1 + [H]	90.4
C-H	COCC(=O)Nc1[c]c(N(C)C)ccc1 + [H]	111.5

**CC#CCC(=O)OC(C)C**

bond	radicals formed	enthalpy of homolysis (kcal/mol)
C-C	[CH3] + [C]#CCC(=O)OC(C)C	126.3
C-C	[C]#CC + [CH2]C(=O)OC(C)C	118.4
C-C	[CH2]C#CC + CC(C)O[C]=O	79.1
C-O	CC#CC[C]=O + CC(C)[O]	101.0
C-O	CC#CCC([O])=O + C[CH]C	90.6
C-C	CC#CCC(=O)O[CH]C + [CH3]	89.8
C-H	[CH2]C#CCC(=O)OC(C)C + [H]	91.2
C-H	CC#C[CH]C(=O)OC(C)C + [H]	84.5
C-H	CC#CCC(=O)O[C](C)C + [H]	99.5
C-H	[CH2]C(C)OC(=O)CC#CC + [H]	102.9